## Calculated bond lengths and angles (isolated molecules, atoms numbered as in the SMILES, hydrogens last)

### O=C(N[C@H]1CC[C@H]2OCCCC[C@@H]2NO1)c1ncsn1

{"bond": "O1=C2", "length_angstrom": 1.210}
{"bond": "C2-N3", "length_angstrom": 1.360}
{"bond": "N3-C4", "length_angstrom": 1.429}
{"bond": "C4-C5", "length_angstrom": 1.528}
{"bond": "C5-C6", "length_angstrom": 1.530}
{"bond": "C6-C7", "length_angstrom": 1.527}
{"bond": "C7-O8", "length_angstrom": 1.421}
{"bond": "O8-C9", "length_angstrom": 1.419}
{"bond": "C9-C10", "length_angstrom": 1.518}
{"bond": "C10-C11", "length_angstrom": 1.527}
{"bond": "C11-C12", "length_angstrom": 1.529}
{"bond": "C12-C13", "length_angstrom": 1.530}
{"bond": "C13-N14", "length_angstrom": 1.463}
{"bond": "N14-O15", "length_angstrom": 1.437}
{"bond": "C2-C16", "length_angstrom": 1.506}
{"bond": "C16:N17", "length_angstrom": 1.370}
{"bond": "N17:C18", "length_angstrom": 1.307}
{"bond": "C18:S19", "length_angstrom": 1.703}
{"bond": "S19:N20", "length_angstrom": 1.638}
{"bond": "O15-C4", "length_angstrom": 1.426}
{"bond": "N20:C16", "length_angstrom": 1.313}
{"bond": "C13-C7", "length_angstrom": 1.532}

{"angle": "O1-C2-N3", "value_degrees": 125.1}
{"angle": "O1-C2-C16", "value_degrees": 122.3}
{"angle": "N3-C2-C16", "value_degrees": 112.6}
{"angle": "C2-N3-C4", "value_degrees": 121.5}
{"angle": "N3-C4-C5", "value_degrees": 109.9}
{"angle": "N3-C4-O15", "value_degrees": 108.7}
{"angle": "C5-C4-O15", "value_degrees": 111.2}
{"angle": "C4-C5-C6", "value_degrees": 114.8}
{"angle": "C5-C6-C7", "value_degrees": 115.4}
{"angle": "C6-C7-O8", "value_degrees": 107.9}
{"angle": "C6-C7-C13", "value_degrees": 112.3}
{"angle": "O8-C7-C13", "value_degrees": 110.5}
{"angle": "C7-O8-C9", "value_degrees": 113.5}
{"angle": "O8-C9-C10", "value_degrees": 113.8}

### O=C(N[C@H]1CC[C@@H]2OCCCC[C@@H]2NO1)c1ncsn1

{"bond": "O1=C2", "length_angstrom": 1.211}
{"bond": "C2-N3", "length_angstrom": 1.359}
{"bond": "N3-C4", "length_angstrom": 1.434}
{"bond": "C4-C5", "length_angstrom": 1.523}
{"bond": "C5-C6", "length_angstrom": 1.528}
{"bond": "C6-C7", "length_angstrom": 1.532}
{"bond": "C7-O8", "length_angstrom": 1.422}
{"bond": "O8-C9", "length_angstrom": 1.420}
{"bond": "C9-C10", "length_angstrom": 1.520}
{"bond": "C10-C11", "length_angstrom": 1.532}
{"bond": "C11-C12", "length_angstrom": 1.529}
{"bond": "C12-C13", "length_angstrom": 1.531}
{"bond": "C13-N14", "length_angstrom": 1.466}
{"bond": "N14-O15", "length_angstrom": 1.437}
{"bond": "C2-C16", "length_angstrom": 1.506}
{"bond": "C16:N17", "length_angstrom": 1.370}
{"bond": "N17:C18", "length_angstrom": 1.307}
{"bond": "C18:S19", "length_angstrom": 1.703}
{"bond": "S19:N20", "length_angstrom": 1.638}
{"bond": "O15-C4", "length_angstrom": 1.418}
{"bond": "N20:C16", "length_angstrom": 1.313}
{"bond": "C13-C7", "length_angstrom": 1.534}

{"angle": "O1-C2-N3", "value_degrees": 125.2}
{"angle": "O1-C2-C16", "value_degrees": 122.1}
{"angle": "N3-C2-C16", "value_degrees": 112.7}
{"angle": "C2-N3-C4", "value_degrees": 121.8}
{"angle": "N3-C4-C5", "value_degrees": 110.4}
{"angle": "N3-C4-O15", "value_degrees": 112.2}
{"angle": "C5-C4-O15", "value_degrees": 111.9}
{"angle": "C4-C5-C6", "value_degrees": 112.6}
{"angle": "C5-C6-C7", "value_degrees": 112.5}
{"angle": "C6-C7-O8", "value_degrees": 112.5}
{"angle": "C6-C7-C13", "value_degrees": 115.5}
{"angle": "O8-C7-C13", "value_degrees": 111.7}
{"angle": "C7-O8-C9", "value_degrees": 116.4}
{"angle": "O8-C9-C10", "value_degrees": 112.8}

### C#CCC(=O)SCO

{"bond": "C1#C2", "length_angstrom": 1.203}
{"bond": "C2-C3", "length_angstrom": 1.455}
{"bond": "C3-C4", "length_angstrom": 1.521}
{"bond": "C4=O5", "length_angstrom": 1.208}
{"bond": "C4-S6", "length_angstrom": 1.766}
{"bond": "S6-C7", "length_angstrom": 1.828}
{"bond": "C7-O8", "length_angstrom": 1.388}

{"angle": "C1-C2-C3", "value_degrees": 179.6}
{"angle": "C2-C3-C4", "value_degrees": 113.1}
{"angle": "C3-C4-O5", "value_degrees": 123.9}
{"angle": "C3-C4-S6", "value_degrees": 113.2}
{"angle": "O5-C4-S6", "value_degrees": 122.9}
{"angle": "C4-S6-C7", "value_degrees": 96.7}
{"angle": "S6-C7-O8", "value_degrees": 113.8}

### CC#CC/N=C(\CCC)OC

{"bond": "C1-C2", "length_angstrom": 1.460}
{"bond": "C2#C3", "length_angstrom": 1.206}
{"bond": "C3-C4", "length_angstrom": 1.466}
{"bond": "C4-N5", "length_angstrom": 1.461}
{"bond": "N5=C6", "length_angstrom": 1.269}
{"bond": "C6-C7", "length_angstrom": 1.505}
{"bond": "C7-C8", "length_angstrom": 1.529}
{"bond": "C8-C9", "length_angstrom": 1.522}
{"bond": "C6-O10", "length_angstrom": 1.350}
{"bond": "O10-C11", "length_angstrom": 1.425}

{"angle": "C1-C2-C3", "value_degrees": 179.3}
{"angle": "C2-C3-C4", "value_degrees": 178.4}
{"angle": "C3-C4-N5", "value_degrees": 112.7}
{"angle": "C4-N5-C6", "value_degrees": 118.6}
{"angle": "N5-C6-C7", "value_degrees": 129.9}
{"angle": "N5-C6-O10", "value_degrees": 119.7}
{"angle": "C7-C6-O10", "value_degrees": 110.4}
{"angle": "C6-C7-C8", "value_degrees": 112.8}
{"angle": "C7-C8-C9", "value_degrees": 112.5}
{"angle": "C6-O10-C11", "value_degrees": 115.7}

### O=Cc1nnno1

{"bond": "O1=C2", "length_angstrom": 1.201}
{"bond": "C2-C3", "length_angstrom": 1.488}
{"bond": "C3:N4", "length_angstrom": 1.296}
{"bond": "N4:N5", "length_angstrom": 1.379}
{"bond": "N5:N6", "length_angstrom": 1.249}
{"bond": "N6:O7", "length_angstrom": 1.420}
{"bond": "O7:C3", "length_angstrom": 1.320}

{"angle": "O1-C2-C3", "value_degrees": 122.5}
{"angle": "C2-C3-N4", "value_degrees": 124.7}
{"angle": "C2-C3-O7", "value_degrees": 121.6}
{"angle": "N4-C3-O7", "value_degrees": 113.7}
{"angle": "C3-N4-N5", "value_degrees": 103.6}
{"angle": "N4-N5-N6", "value_degrees": 111.8}
{"angle": "N5-N6-O7", "value_degrees": 107.5}
{"angle": "N6-O7-C3", "value_degrees": 103.3}

### NCc1cnccc1OC(F)(F)F

{"bond": "N1-C2", "length_angstrom": 1.460}
{"bond": "C2-C3", "length_angstrom": 1.507}
{"bond": "C3:C4", "length_angstrom": 1.390}
{"bond": "C4:N5", "length_angstrom": 1.336}
{"bond": "N5:C6", "length_angstrom": 1.330}
{"bond": "C6:C7", "length_angstrom": 1.393}
{"bond": "C7:C8", "length_angstrom": 1.384}
{"bond": "C8-O9", "length_angstrom": 1.387}
{"bond": "O9-C10", "length_angstrom": 1.351}
{"bond": "C10-F11", "length_angstrom": 1.330}
{"bond": "C10-F12", "length_angstrom": 1.332}
{"bond": "C10-F13", "length_angstrom": 1.318}
{"bond": "C8:C3", "length_angstrom": 1.393}

{"angle": "N1-C2-C3", "value_degrees": 115.4}
{"angle": "C2-C3-C4", "value_degrees": 121.7}
{"angle": "C2-C3-C8", "value_degrees": 122.0}
{"angle": "C4-C3-C8", "value_degrees": 116.2}
{"angle": "C3-C4-N5", "value_degrees": 125.1}
{"angle": "C4-N5-C6", "value_degrees": 116.5}
{"angle": "N5-C6-C7", "value_degrees": 124.3}
{"angle": "C6-C7-C8", "value_degrees": 117.2}
{"angle": "C7-C8-O9", "value_degrees": 125.1}
{"angle": "C7-C8-C3", "value_degrees": 120.6}
{"angle": "O9-C8-C3", "value_degrees": 114.3}
{"angle": "C8-O9-C10", "value_degrees": 120.5}
{"angle": "O9-C10-F11", "value_degrees": 112.5}
{"angle": "O9-C10-F12", "value_degrees": 112.4}